Relaxed molecules: calculated positions (bohr); atoms in no particular order

| atom | x (bohr) | y (bohr) | z (bohr) |
| --- | --- | --- | --- |
| H1 | 1.608 | -2.987 | -2.989 |
| C2 | -1.537 | -0.516 | -3.125 |
| H3 | -2.418 | 2.125 | 2.839 |
| C4 | -0.144 | -2.797 | -4.043 |
| H5 | 0.241 | -2.585 | -6.046 |
| C6 | -1.532 | 1.933 | 0.991 |
| H7 | -1.268 | -4.489 | -3.702 |
| H8 | 1.495 | 0.986 | 5.688 |
| H9 | 1.959 | -1.675 | 3.627 |
| F10 | -1.541 | -2.569 | 0.945 |
| C11 | -2.373 | -0.446 | -0.356 |
| H12 | -4.434 | -0.513 | -0.363 |
| C13 | 2.490 | 0.260 | 4.048 |
| O14 | 2.996 | 1.103 | -0.765 |
| O15 | -2.154 | 1.245 | -4.440 |
| H16 | 4.522 | 0.423 | 4.320 |
| O17 | 2.307 | 4.753 | 2.120 |
| S18 | 1.806 | 2.190 | 1.416 |
| H19 | -2.022 | 3.567 | -0.163 |

SMILES: CC(=O)[C@@H](F)CS(C)(=O)=O

---

| atom | x (bohr) | y (bohr) | z (bohr) |
| --- | --- | --- | --- |
| C1 | -1.620 | 0.374 | 4.976 |
| C2 | -0.210 | 2.473 | -3.565 |
| H3 | -0.899 | 4.159 | -4.534 |
| H4 | -1.885 | -4.616 | -1.507 |
| H5 | 0.919 | -5.796 | -4.878 |
| H6 | 4.171 | -4.525 | -4.962 |
| H7 | -0.315 | -3.894 | 1.343 |
| C8 | -0.610 | -3.267 | -0.604 |
| H9 | 1.946 | 4.528 | -0.457 |
| C10 | -0.229 | 1.297 | 0.735 |
| C11 | 1.873 | -3.266 | -1.957 |
| C12 | 2.347 | -4.592 | -4.044 |
| H13 | -2.323 | -0.938 | -4.653 |
| C14 | -2.317 | 0.504 | -3.183 |
| H15 | 1.150 | 4.840 | 4.232 |
| C16 | 2.058 | 2.973 | 4.257 |
| C17 | 0.657 | 3.014 | -0.915 |
| H18 | -3.686 | -0.868 | 0.434 |
| H19 | 1.331 | 1.710 | -4.707 |
| H20 | -3.007 | 1.907 | 5.155 |
| H21 | -0.836 | -0.016 | 6.838 |
| C22 | -1.885 | -0.653 | -0.547 |
| H23 | 3.777 | 3.075 | 3.135 |
| H24 | -4.149 | 1.446 | -3.216 |
| N25 | 0.432 | 1.009 | 3.267 |
| H26 | -2.596 | -1.314 | 4.331 |
| H27 | 3.340 | -2.072 | -1.166 |
| H28 | 2.565 | 2.513 | 6.194 |

SMILES: C=CC[C@@H]1CCC=C1N(C)C

---

| atom | x (bohr) | y (bohr) | z (bohr) |
| --- | --- | --- | --- |
| H1 | 5.670 | 1.940 | -2.039 |
| C2 | -4.271 | -2.058 | 2.805 |
| O3 | 2.543 | 3.105 | -5.368 |
| N4 | -0.327 | 1.298 | -2.731 |
| H5 | -3.174 | -3.793 | 2.829 |
| C6 | 3.506 | 0.205 | 0.685 |
| C7 | 2.087 | 2.036 | -3.397 |
| H8 | -6.254 | -2.501 | 3.111 |
| O9 | 5.283 | -0.214 | 2.071 |
| C10 | -0.918 | 0.080 | -0.507 |
| N11 | 3.882 | 1.439 | -1.620 |
| S12 | -4.138 | -0.588 | -0.246 |
| H13 | -1.679 | 1.732 | -3.997 |
| H14 | 0.516 | -1.435 | 2.946 |
| H15 | -3.627 | -0.764 | 4.263 |
| C16 | 0.901 | -0.480 | 1.195 |

SMILES: CSc1cc(=O)[nH]c(=O)[nH]1

---

| atom | x (bohr) | y (bohr) | z (bohr) |
| --- | --- | --- | --- |
| C1 | 0.104 | -2.030 | -1.289 |
| C2 | -2.105 | -3.011 | -0.276 |
| H3 | -5.458 | -2.892 | 4.908 |
| H4 | 0.673 | 5.488 | -4.276 |
| H5 | 4.915 | -0.486 | -2.184 |
| H6 | -0.319 | 3.333 | -1.990 |
| H7 | 5.058 | 1.713 | 0.267 |
| C8 | 3.820 | 0.948 | -1.195 |
| H9 | -5.772 | -4.781 | 2.416 |
| N10 | 1.053 | 4.061 | -3.086 |
| H11 | -2.326 | 0.419 | 5.118 |
| C12 | 0.560 | 0.691 | 2.282 |
| H13 | 0.773 | -2.730 | -3.091 |
| H14 | 1.590 | 2.135 | 3.302 |
| S15 | 5.669 | 4.136 | -4.903 |
| H16 | -3.140 | -4.456 | -1.286 |
| C17 | 3.382 | 3.084 | -3.072 |
| N18 | -5.289 | -3.046 | 3.021 |
| C19 | 1.480 | -0.163 | -0.033 |
| C20 | -3.011 | -2.145 | 2.049 |
| C21 | -1.650 | -0.276 | 3.317 |

SMILES: NC(=S)Cc1ccc(N)cc1

---

| atom | x (bohr) | y (bohr) | z (bohr) |
| --- | --- | --- | --- |
| H1 | 3.714 | 5.988 | 5.654 |
| C2 | 0.339 | -4.530 | -1.649 |
| C3 | -1.256 | -0.088 | 1.632 |
| C4 | -2.647 | -3.087 | -4.674 |
| H5 | -2.777 | 1.177 | -2.072 |
| N6 | -0.905 | -7.264 | -5.062 |
| H7 | 1.986 | 9.154 | 3.069 |
| C8 | -1.465 | -0.137 | -1.191 |
| C9 | 0.435 | -6.790 | -2.975 |
| C10 | 0.834 | 0.948 | 0.060 |
| C11 | -2.415 | -5.414 | -5.868 |
| H12 | 2.179 | 1.733 | 4.895 |
| H13 | -1.240 | -1.647 | 2.936 |
| O14 | 0.976 | 7.697 | 3.425 |
| H15 | 2.768 | 0.338 | -0.076 |
| C16 | -1.243 | -2.602 | -2.504 |
| H17 | -1.710 | 4.054 | 1.245 |
| C18 | 0.975 | 3.308 | 4.318 |
| H19 | 1.481 | -4.286 | 0.027 |
| H20 | -0.346 | 3.677 | 5.856 |
| C21 | 2.608 | 5.628 | 3.946 |
| H22 | -3.497 | -5.809 | -7.560 |
| H23 | 3.915 | 5.320 | 2.374 |
| H24 | -3.907 | -1.668 | -5.431 |
| H25 | 1.654 | -8.301 | -2.334 |
| C26 | -0.455 | 2.597 | 1.962 |

SMILES: OCC[C@H]1[C@@H]2[C@@H](c3ccncc3)[C@H]12

---

| atom | x (bohr) | y (bohr) | z (bohr) |
| --- | --- | --- | --- |
| H1 | 6.377 | 1.971 | 2.690 |
| H2 | -3.840 | 4.282 | 1.356 |
| C3 | 1.691 | 0.328 | 4.224 |
| C4 | -3.576 | 2.578 | 0.255 |
| C5 | 4.074 | -0.202 | -0.020 |
| H6 | -0.468 | -3.017 | 0.410 |
| C7 | -1.654 | -1.507 | -0.274 |
| H8 | 2.342 | 0.799 | 6.110 |
| H9 | -1.646 | 2.258 | 4.918 |
| H10 | -6.090 | 3.762 | -2.703 |
| H11 | -2.677 | -3.521 | -3.642 |
| C12 | -1.936 | 0.705 | 1.147 |
| C13 | -4.503 | 0.101 | -3.436 |
| C14 | -5.810 | -0.201 | -5.789 |
| H15 | 3.123 | 1.494 | -0.637 |
| C16 | 4.419 | -2.078 | -1.955 |
| C17 | -4.843 | 2.300 | -2.018 |
| H18 | 7.662 | -1.151 | 1.952 |
| C19 | -2.914 | -1.810 | -2.551 |
| C20 | 3.518 | -1.091 | 2.640 |
| C21 | 6.033 | 0.069 | 2.038 |
| C22 | -0.621 | 1.124 | 3.557 |
| N23 | 4.663 | -3.628 | -3.480 |
| H24 | 3.554 | -3.122 | 2.889 |
| N25 | -6.873 | -0.441 | -7.688 |

SMILES: N#Cc1ccc(/C=C\[C@@H]2C[C@H]2C#N)cc1

---

| atom | x (bohr) | y (bohr) | z (bohr) |
| --- | --- | --- | --- |
| N1 | -4.170 | 1.432 | -4.980 |
| C2 | 0.174 | 0.066 | 1.309 |
| O3 | -0.378 | 4.351 | -0.120 |
| H4 | 3.758 | 1.207 | -0.220 |
| H5 | 0.213 | -2.499 | -4.759 |
| H6 | 6.393 | -1.527 | 2.323 |
| C7 | -5.290 | 4.304 | 0.652 |
| H8 | 4.710 | -5.739 | 1.170 |
| H9 | 1.532 | 0.330 | -3.638 |
| C10 | 4.353 | -1.773 | 2.493 |
| C11 | -2.350 | 0.420 | -4.318 |
| C12 | -0.314 | -1.948 | -0.740 |
| H13 | -5.217 | 4.603 | -1.379 |
| H14 | 3.982 | -2.090 | 4.501 |
| C15 | -1.283 | 2.455 | 0.759 |
| C16 | -0.092 | -0.924 | -3.465 |
| H17 | 3.281 | 2.153 | 2.901 |
| H18 | -4.644 | 5.989 | 1.631 |
| H19 | -7.184 | 3.796 | 1.240 |
| C20 | 2.989 | 0.594 | 1.591 |
| C21 | 1.485 | -4.127 | -0.420 |
| O22 | -3.733 | 2.184 | 1.321 |
| H23 | -2.240 | -2.653 | -0.505 |
| C24 | 3.548 | -4.061 | 1.027 |
| H25 | -0.556 | -0.708 | 3.079 |
| H26 | 1.032 | -5.835 | -1.455 |

SMILES: COC(=O)[C@@H]1CCC=C[C@@H]1CC#N

---

| atom | x (bohr) | y (bohr) | z (bohr) |
| --- | --- | --- | --- |
| O1 | -4.475 | 1.493 | 0.755 |
| H2 | -0.707 | 4.369 | -0.900 |
| H3 | 4.308 | 4.079 | 6.098 |
| Si4 | -1.399 | -1.718 | -1.710 |
| H5 | -3.814 | 0.629 | -4.939 |
| C6 | -0.160 | 2.974 | 0.491 |
| C7 | 4.950 | 2.539 | 4.885 |
| H8 | 6.505 | 3.203 | 3.702 |
| H9 | -3.547 | -5.787 | -2.596 |
| O10 | 2.943 | 1.605 | 3.378 |
| H11 | -0.551 | 1.278 | -5.211 |
| H12 | 3.220 | 4.955 | 1.351 |
| H13 | -1.778 | -1.594 | -6.372 |
| C14 | 2.031 | 3.323 | 1.695 |
| H15 | 2.283 | -4.353 | -2.884 |
| H16 | 5.597 | 0.978 | 6.045 |
| H17 | -3.469 | -5.167 | 0.679 |
| C18 | -1.860 | 0.755 | 0.848 |
| H19 | 3.268 | -1.401 | -1.678 |
| C20 | 1.902 | -2.927 | -1.443 |
| H21 | -4.735 | 2.765 | 2.023 |
| C22 | -3.733 | -4.305 | -1.174 |
| H23 | -5.652 | -3.563 | -1.260 |
| C24 | -1.933 | -0.209 | -4.853 |
| H25 | -1.430 | -0.133 | 2.670 |
| H26 | 2.232 | -3.782 | 0.403 |

SMILES: CO/C=C\[C@@H](O)[Si](C)(C)C